**Geometry, computed (isolated molecules, Å, at the energy minimum)**

12
C4H3F2N3
H 2.28 0.22 -1.15
N 0.25 -0.06 2.08
N -1.77 -0.19 0.80
C 1.23 0.16 -1.41
F 0.88 1.27 -2.11
H -1.53 -0.08 -1.25
C -1.03 -0.08 -0.30
C -1.07 -0.17 1.94
C 0.36 0.04 -0.20
N 0.98 0.04 0.97
F 1.03 -0.90 -2.23
H -1.62 -0.26 2.86
SMILES: FC(F)c1cncnn1

31
C16H11F2NO
H -1.46 -1.72 1.88
H 0.64 -3.06 4.82
H 1.68 1.14 1.48
C -0.12 2.43 -0.08
C -0.82 0.97 -3.98
H -0.68 -2.35 -3.34
H -0.26 -1.52 -1.06
H -0.33 4.40 -0.94
H 0.02 2.80 0.93
O 1.88 -1.40 4.65
N 0.02 0.14 0.74
H -0.98 1.68 -4.78
C 0.97 0.32 1.58
C 1.13 -0.57 2.71
C -0.13 1.07 -0.30
C 0.39 -1.76 3.03
C -0.42 -0.83 -1.88
C -0.85 -0.38 -4.21
H -1.02 -0.75 -5.21
C -0.65 -1.29 -3.15
C -0.38 0.56 -1.61
C -0.69 -2.41 2.22
C 0.88 -2.21 4.20
H -0.72 3.56 -3.23
C -0.59 1.48 -2.67
F -0.15 -3.01 1.12
F -1.27 -3.40 2.96
H 2.77 0.32 3.94
C -0.56 2.87 -2.41
C 2.02 -0.42 3.73
C -0.33 3.33 -1.14
SMILES: FC(F)c1cocc1/C=N/c1cccc2ccccc12